Tautomeric equilibria, computed (isolated molecules, 298.15 K, machine-learned potential, ±0.02 eV):

{"tautomer_a": "O=Cc1cc(O)nc(S)n1", "tautomer_b": "O=CC1=NC(=S)N=C(O)C1", "delta_h_a_to_b_ev": 1.039, "delta_g_a_to_b_ev": 1.023}
{"tautomer_a": "O=Cc1cc(O)nc(S)n1", "tautomer_b": "O=CC1=NC(=S)NC(=O)C1", "delta_h_a_to_b_ev": 0.424, "delta_g_a_to_b_ev": 0.396}
{"tautomer_a": "O=Cc1cc(O)nc(S)n1", "tautomer_b": "O=Cc1cc(=O)[nH]c(=S)[nH]1", "delta_h_a_to_b_ev": -0.351, "delta_g_a_to_b_ev": -0.340}
{"tautomer_a": "O=Cc1cc(O)nc(S)n1", "tautomer_b": "O=Cc1cc(=O)[nH]c(S)n1", "delta_h_a_to_b_ev": 0.056, "delta_g_a_to_b_ev": 0.041}
{"tautomer_a": "OCc1cc(S)nc(C(F)(F)F)n1", "tautomer_b": "OCc1cc(=S)[nH]c(C(F)(F)F)n1", "delta_h_a_to_b_ev": 0.143, "delta_g_a_to_b_ev": 0.157}
{"tautomer_a": "OCc1cc(S)nc(C(F)(F)F)n1", "tautomer_b": "OCc1cc(=S)nc(C(F)(F)F)[nH]1", "delta_h_a_to_b_ev": 0.523, "delta_g_a_to_b_ev": 0.525}
{"tautomer_a": "OCc1cc(S)nc(C(F)(F)F)n1", "tautomer_b": "OCC1=NC(C(F)(F)F)=NC(=S)C1", "delta_h_a_to_b_ev": 1.226, "delta_g_a_to_b_ev": 1.212}
{"tautomer_a": "OCc1cc(S)nc(Cl)n1", "tautomer_b": "OCc1cc(=S)[nH]c(Cl)n1", "delta_h_a_to_b_ev": 0.108, "delta_g_a_to_b_ev": 0.120}
{"tautomer_a": "OCc1cc(S)nc(Cl)n1", "tautomer_b": "OCC1=NC(Cl)=NC(=S)C1", "delta_h_a_to_b_ev": 1.062, "delta_g_a_to_b_ev": 1.064}
{"tautomer_a": "OCc1cc(S)nc(Cl)n1", "tautomer_b": "OCc1cc(=S)nc(Cl)[nH]1", "delta_h_a_to_b_ev": 0.494, "delta_g_a_to_b_ev": 0.493}
{"tautomer_a": "Brc1coc(Cc2ccccc2)n1", "tautomer_b": "BrC1=COC(=Cc2ccccc2)N1", "delta_h_a_to_b_ev": 0.913, "delta_g_a_to_b_ev": 0.912}
{"tautomer_a": "C#Cc1coc(C(C)C)n1", "tautomer_b": "C#CC1=COC(=C(C)C)N1", "delta_h_a_to_b_ev": 1.026, "delta_g_a_to_b_ev": 0.989}
{"tautomer_a": "C#Cc1coc(Cc2ccccc2)n1", "tautomer_b": "C#CC1=COC(=Cc2ccccc2)N1", "delta_h_a_to_b_ev": 0.839, "delta_g_a_to_b_ev": 0.841}
{"tautomer_a": "C#Cc1nc(C(N)=O)co1", "tautomer_b": "C#Cc1nc(C(=N)O)co1", "delta_h_a_to_b_ev": 0.546, "delta_g_a_to_b_ev": 0.563}
{"tautomer_a": "C#Cc1nc(O)co1", "tautomer_b": "C#CC1=NC(=O)CO1", "delta_h_a_to_b_ev": -0.167, "delta_g_a_to_b_ev": -0.172}